Enthalpies of isomers (computed, isolated molecules, 298.15 K, ±1 kJ/mol):

**C13H19N3O**

isomer: enthalpy above the lowest of these (kJ/mol)
- c1cc(/N=N/[C@H]2CC[C@H]3CCCC[C@H]3C2)no1: 24.0
- c1cc(/N=N/[C@H]2CC[C@H]3CCCC[C@@H]3C2)no1: 14.8
- c1cc(/N=N/[C@H]2CC[C@@H]3CCCC[C@@H]3C2)no1: 0.0

**C11H13NO**

- OC[C@H]1C[C@H]1/C=C\c1ccncc1: 5.3
- OC[C@H]1C[C@@H]1/C=C\c1ccncc1: 3.9
- OC[C@H]1C[C@@H]1/C=C/c1ccncc1: 3.9
- OC[C@H]1C[C@H]1/C=C/c1ccncc1: 0.0